# Effects of one substituent (calculated, isolated molecules, 298.15 K, from a machine-learned potential, ±2 kJ/mol)

## Bond dissociation enthalpy

substituent: molecule, product, bond dissociation enthalpy (kJ/mol)
methylthio: CSCNS(=O)(=O)c1cccc(F)c1, CSC[NH] + O=[S](=O)c1cccc(F)c1, 311
mercapto: O=S(=O)(NCS)c1cccc(F)c1, O=[S](=O)c1cccc(F)c1 + [NH]CS, 305
formyl: O=CCNS(=O)(=O)c1cccc(F)c1, [NH]CC=O + O=[S](=O)c1cccc(F)c1, 309
methylsulfonyl: CS(=O)(=O)CNS(=O)(=O)c1cccc(F)c1, CS(=O)(=O)C[NH] + O=[S](=O)c1cccc(F)c1, 310
cyano: N#CCNS(=O)(=O)c1cccc(F)c1, N#CC[NH] + O=[S](=O)c1cccc(F)c1, 310
acetamido: CC(=O)NCNS(=O)(=O)c1cccc(F)c1, CC(=O)NC[NH] + O=[S](=O)c1cccc(F)c1, 326
chloro: O=S(=O)(NCCl)c1cccc(F)c1, O=[S](=O)c1cccc(F)c1 + [NH]CCl, 311
methoxycarbonyl: COC(=O)CNS(=O)(=O)c1cccc(F)c1, COC(=O)C[NH] + O=[S](=O)c1cccc(F)c1, 315
methoxy: COCNS(=O)(=O)c1cccc(F)c1, COC[NH] + O=[S](=O)c1cccc(F)c1, 316
nitro: O=[N+]([O-])CNS(=O)(=O)c1cccc(F)c1, [NH]C[N+](=O)[O-] + O=[S](=O)c1cccc(F)c1, 309
H: CNS(=O)(=O)c1cccc(F)c1, C[NH] + O=[S](=O)c1cccc(F)c1, 313
acetoxy: CC(=O)OCNS(=O)(=O)c1cccc(F)c1, CC(=O)OC[NH] + O=[S](=O)c1cccc(F)c1, 328
methyl: CCNS(=O)(=O)c1cccc(F)c1, CC[NH] + O=[S](=O)c1cccc(F)c1, 313
cyclopropyl: O=S(=O)(NCC1CC1)c1cccc(F)c1, O=[S](=O)c1cccc(F)c1 + [NH]CC1CC1, 316
fluoro: O=S(=O)(NCF)c1cccc(F)c1, O=[S](=O)c1cccc(F)c1 + [NH]CF, 310
dimethylamino: CN(C)CNS(=O)(=O)c1cccc(F)c1, CN(C)C[NH] + O=[S](=O)c1cccc(F)c1, 315
carboxy: O=C(O)CNS(=O)(=O)c1cccc(F)c1, [NH]CC(=O)O + O=[S](=O)c1cccc(F)c1, 312
ethynyl: C#CCNS(=O)(=O)c1cccc(F)c1, C#CC[NH] + O=[S](=O)c1cccc(F)c1, 313
isopropyl: CC(C)CNS(=O)(=O)c1cccc(F)c1, CC(C)C[NH] + O=[S](=O)c1cccc(F)c1, 313
trifluoromethyl: O=S(=O)(NCC(F)(F)F)c1cccc(F)c1, O=[S](=O)c1cccc(F)c1 + [NH]CC(F)(F)F, 309

fluoro: C=CCNc1cccc(F)c1, C=CC[NH] + Fc1c[c]ccc1, 425
H: C=CCNc1ccccc1, C=CC[NH] + [c]1ccccc1, 421
carbamoyl: C=CCNc1cccc(C(N)=O)c1, C=CC[NH] + NC(=O)c1c[c]ccc1, 426
isopropyl: C=CCNc1cccc(C(C)C)c1, C=CC[NH] + CC(C)c1c[c]ccc1, 422
cyclopropyl: C=CCNc1cccc(C2CC2)c1, C=CC[NH] + [c]1cccc(C2CC2)c1, 421
methyl: C=CCNc1cccc(C)c1, C=CC[NH] + Cc1c[c]ccc1, 421
ethynyl: C#Cc1cccc(NCC=C)c1, C#Cc1c[c]ccc1 + C=CC[NH], 424
chloro: C=CCNc1cccc(Cl)c1, C=CC[NH] + Clc1c[c]ccc1, 425
acetoxy: C=CCNc1cccc(OC(C)=O)c1, C=CC[NH] + CC(=O)Oc1c[c]ccc1, 424
trifluoromethyl: C=CCNc1cccc(C(F)(F)F)c1, C=CC[NH] + FC(F)(F)c1c[c]ccc1, 428
dimethylamino: C=CCNc1cccc(N(C)C)c1, C=CC[NH] + CN(C)c1c[c]ccc1, 422
amino: C=CCNc1cccc(N)c1, C=CC[NH] + Nc1c[c]ccc1, 422
aminomethyl: C=CCNc1cccc(CN)c1, C=CC[NH] + NCc1c[c]ccc1, 421
benzyl: C=CCNc1cccc(Cc2ccccc2)c1, C=CC[NH] + [c]1cccc(Cc2ccccc2)c1, 423
mercapto: C=CCNc1cccc(S)c1, C=CC[NH] + Sc1c[c]ccc1, 424
methylsulfonyl: C=CCNc1cccc(S(C)(=O)=O)c1, C=CC[NH] + CS(=O)(=O)c1c[c]ccc1, 430
hydroxymethyl: C=CCNc1cccc(CO)c1, C=CC[NH] + OCc1c[c]ccc1, 422
methoxy: C=CCNc1cccc(OC)c1, C=CC[NH] + COc1c[c]ccc1, 422
tert-butyl: C=CCNc1cccc(C(C)(C)C)c1, C=CC[NH] + CC(C)(C)c1c[c]ccc1, 422
hydroxy: C=CCNc1cccc(O)c1, C=CC[NH] + Oc1c[c]ccc1, 424

## Proton affinity

substituent: molecule, product, proton affinity (kJ/mol)
mercapto: O=C(O)N(O)S, O=C([OH2+])N(O)S, 704
dihydroxyboryl: O=C(O)N(O)B(O)O, O=C([OH2+])N(O)B(O)O, 730
trifluoromethoxy: O=C(O)N(O)OC(F)(F)F, O=C([OH2+])N(O)OC(F)(F)F, 659
vinyl: C=CN(O)C(=O)O, C=CN(O)C(=O)[OH2+], 706
4-methoxyphenyl: COc1ccc(N(O)C(=O)O)cc1, COc1ccc(N(O)C(=O)[OH2+])cc1, 751
H: O=C(O)NO, O=C([OH2+])NO, 697